## Bond lengths and angles of O=C(O)/C(=C\[C@H]1CO1)C1CC1, computed (isolated molecules, atoms numbered as in the SMILES, hydrogens last)

bond	length (Å)
O1=C2	1.208
C2-O3	1.349
C2-C4	1.487
C4=C5	1.343
C5-C6	1.471
C6-C7	1.468
C7-O8	1.422
C4-C9	1.486
C9-C10	1.506
C10-C11	1.503
O8-C6	1.440
C11-C9	1.500
O3-H12	0.965
C5-H13	1.084
C6-H14	1.078
C7-H15	1.082
C7-H16	1.083
C9-H17	1.082
C10-H18	1.080
C10-H19	1.079
C11-H20	1.079
C11-H21	1.079

angle	value (degrees)
O1-C2-O3	121.7
O1-C2-C4	126.3
O3-C2-C4	112.1
C2-C4-C5	120.4
C2-C4-C9	116.9
C5-C4-C9	122.7
C4-C5-C6	128.7
C5-C6-C7	118.7
C5-C6-O8	113.4
C7-C6-O8	58.5
C6-C7-O8	59.7
C7-O8-C6	61.7
C4-C9-C10	119.5
C4-C9-C11	121.7